# Electron affinities of radicals (computed, gas phase, 298.15 K, from a machine-learned potential, ±0.5 kcal/mol)

radical: anion; electron affinity (kcal/mol)
FC(F)(F)C1=NN=N[N]1: FC(F)(F)c1nnn[n-]1; 113.1